Enthalpies of homolysis of CC(C)(C)C=CC=CC=O (calculated, gas phase, 298.15 K, ±2 kJ/mol)

bond	radicals formed	enthalpy of homolysis (kJ/mol)
C-C	[CH3] (methyl radical) + C[C](C)C=CC=CC=O	277
C-C	C[C](C)C (tert-butyl radical) + [CH]=CC=CC=O	418
C-C	[CH]=CC(C)(C)C + [CH]=CC=O	497
C-C	[CH]=CC=CC(C)(C)C + [CH]=O (formyl radical)	416
C-H	[CH2]C(C)(C)C=CC=CC=O + [H] (hydrogen atom)	430
C-H	CC(C)(C)[C]=CC=CC=O + [H] (hydrogen atom)	455
C-H	CC(C)(C)C=[C]C=CC=O + [H] (hydrogen atom)	412
C-H	CC(C)(C)C=C[C]=CC=O + [H] (hydrogen atom)	433
C-H	CC(C)(C)C=CC=[C]C=O + [H] (hydrogen atom)	474
C-H	CC(C)(C)C=CC=C[C]=O + [H] (hydrogen atom)	378